Geometry, calculated (gas phase, Å, at the energy minimum)

27
C10H10N2O4S
H 0.0665 -2.6529 -2.3251
N 0.2901 -0.1248 2.7371
H -1.4242 2.0595 -2.5375
H 1.8560 -1.1303 4.7983
C 0.3886 1.4521 0.8409
C -1.1386 -1.1992 -3.3236
C -1.5685 0.1162 -3.4158
H 0.9086 -1.0061 -0.6610
H -2.2443 0.4038 -4.2053
C -0.2410 0.6293 -1.4543
C 0.1900 -0.7011 -1.4085
H 0.4744 -0.2388 5.5123
O -2.3959 -1.7711 -5.1674
C -0.0153 0.2404 1.5446
O 0.7055 2.0623 3.9528
H 0.7890 2.2635 1.4318
O -1.2124 -3.3201 -4.2209
O 2.6218 0.8421 2.9701
S 1.3472 0.8271 3.6201
C 0.2210 1.6292 -0.4827
H 0.4475 2.6080 -0.8893
C -1.1045 1.0280 -2.4815
C 1.4615 -0.1564 5.0691
H 2.1436 0.3668 5.7344
C -0.2595 -1.6251 -2.3417
H -0.6883 -0.4304 1.0172
N -1.6189 -2.1719 -4.3141

Structure: CS(=O)(=O)/N=C\C=C/c1ccc([N+](=O)[O-])cc1